Molecules in contact (computed, gas phase, best geometry found, against the relaxed molecules far apart, ±0.4 kJ/mol):

| pair | interaction energy (kJ/mol) | closest contact |
| --- | --- | --- |
| N=C(O)CCF with ethylene oxide, C1CO1 | -42.1 | H···O 1.73 Å |

19
N=C(O)CCF and C1CO1, interaction energy -42.1 kJ/mol
N -0.32 -1.14 0.28
C 0.17 -0.11 0.83
O 0.05 1.10 0.26
C 0.95 -0.03 2.12
C 2.32 0.57 1.90
F 2.99 0.60 3.11
H -0.13 -1.96 0.85
H -0.46 1.00 -0.57
H 0.40 0.59 2.82
H 1.05 -1.03 2.54
H 2.91 -0.03 1.21
H 2.25 1.59 1.53
C -1.14 -0.32 -2.80
C -2.38 -0.12 -2.07
O -1.36 0.89 -2.05
H -0.40 -0.98 -2.36
H -1.11 -0.17 -3.87
H -3.27 0.18 -2.60
H -2.51 -0.64 -1.13